Conformers (calculated, gas phase, atoms numbered as in the SMILES, hydrogens last, ±0.1 kcal/mol):

**C#C[C@]12CC[C@H](B(O)O)[C@]1(C)N([Si](C)(C)CC=C)CC2**

| conformer | shape | relative energy (kcal/mol) |
| --- | --- | --- |
| 1 | C5-C6-B7-O8 -139°; C6-B7-O8-H27 15°; C6-B7-O9-H28 177°; C10-N12-Si13-C14 79°; N12-Si13-C16-C17 55° | 0.00 |
| 2 | C5-C6-B7-O8 50°; C6-B7-O8-H27 -3°; C6-B7-O9-H28 15°; C10-N12-Si13-C14 -22°; N12-Si13-C16-C17 -59° | 3.63 |
| 3 | C5-C6-B7-O8 -163°; C6-B7-O8-H27 -174°; C6-B7-O9-H28 -10°; C10-N12-Si13-C14 -21°; N12-Si13-C16-C17 74° | 6.92 |
| 4 | C5-C6-B7-O8 -164°; C6-B7-O8-H27 -176°; C6-B7-O9-H28 175°; C10-N12-Si13-C14 -15°; N12-Si13-C16-C17 -172° | 8.69 |

**C#C[C@]12CC[C@@H](B(O)O)[C@]1(C)N([Si](C)(C)CC=C)CC2**

| conformer | shape | relative energy (kcal/mol) |
| --- | --- | --- |
| 1 | C5-C6-B7-O8 -65°; C6-B7-O8-H27 -2°; C6-B7-O9-H28 180°; C10-N12-Si13-C14 -52°; N12-Si13-C16-C17 173° | 0.00 |
| 2 | C5-C6-B7-O8 110°; C6-B7-O8-H27 -180°; C6-B7-O9-H28 -2°; C10-N12-Si13-C14 -53°; N12-Si13-C16-C17 172° | 0.53 |
| 3 | C5-C6-B7-O8 136°; C6-B7-O8-H27 178°; C6-B7-O9-H28 -178°; C10-N12-Si13-C14 -47°; N12-Si13-C16-C17 -172° | 2.85 |
| 4 | C5-C6-B7-O8 -122°; C6-B7-O8-H27 179°; C6-B7-O9-H28 -178°; C10-N12-Si13-C14 -65°; N12-Si13-C16-C17 -65° | 3.54 |
| 5 | C5-C6-B7-O8 -93°; C6-B7-O8-H27 176°; C6-B7-O9-H28 -175°; C10-N12-Si13-C14 -152°; N12-Si13-C16-C17 -176° | 3.89 |